## Reaction thermochemistry (calculated, isolated molecules, 298.15 K, ±3 kJ/mol)

| reaction | type | heat of reaction (kJ/mol) |
| --- | --- | --- |
| COC1CCC1(S)NO + ClCl → COC1C(Cl)CC1(S)NO + Cl | chlorination of a saturated carbon | -131 |
| COC1CCC1(S)NO + [H][H] → COCCCC(S)NO | opening of the four-membered ring with hydrogen | -119 |
| COC1CCC1(S)NO + [H][H] → COC(C)C(C)(S)NO | opening of the four-membered ring with hydrogen | -135 |
| COC1CCC1(S)NO + ClCl → ONC1(S)CCC1OCCl + Cl | chlorination of a saturated carbon | -138 |